Electron affinities of radicals (computed, gas phase, 298.15 K, from a machine-learned potential, ±2 kJ/mol)

radical                        anion                           electron affinity (kJ/mol)
C=CN1CC(c2ccccc2)[CH]C1=O      C=CN1CC(c2ccccc2)[CH-]C1=O      191.8
[CH2]C(=O)C1CC(=O)N(C#N)C1     [CH2-]C(=O)C1CC(=O)N(C#N)C1     271.3
CC(=O)[C]1CC(=O)N(C#N)C1       CC(=O)[C-]1CC(=O)N(C#N)C1       243.7
CC(=O)C1[CH]C(=O)N(C#N)C1      CC(=O)C1[CH-]C(=O)N(C#N)C1      264.2
[CH2]C(=O)C1CC(=O)N(C(=O)O)C1  [CH2-]C(=O)C1CC(=O)N(C(=O)O)C1  263.1
CC(=O)[C]1CC(=O)N(C(=O)O)C1    CC(=O)[C-]1CC(=O)N(C(=O)O)C1    233.4
CC(=O)C1[CH]C(=O)N(C(=O)O)C1   CC(=O)C1[CH-]C(=O)N(C(=O)O)C1   288.6
CC(=O)C1CC(=O)N(C([O])=O)C1    CC(=O)C1CC(=O)N(C(=O)[O-])C1    389.2
[CH2]C(=O)C1CC(=O)N(C(C)=O)C1  [CH2-]C(=O)C1CC(=O)N(C(C)=O)C1  243.3
CC(=O)[C]1CC(=O)N(C(C)=O)C1    CC(=O)[C-]1CC(=O)N(C(C)=O)C1    208.3
CC(=O)C1[CH]C(=O)N(C(C)=O)C1   CC(=O)C1[CH-]C(=O)N(C(C)=O)C1   244.4
[CH2]C(=O)N1CC(C(C)=O)CC1=O    [CH2-]C(=O)N1CC(C(C)=O)CC1=O    219.0